Conformers, computed (gas phase, atoms numbered as in the SMILES, hydrogens last, from a machine-learned potential, ±0.1 kcal/mol):

CS[C@@H]1C[C@@H](Cc2ccccc2)CO1:

conformer: shape | ΔE (kcal/mol)
1: C1-S2-C3-C4 179°; C4-C5-C6-C7 180°; C5-C6-C7-C8 75° | 0.00
2: C1-S2-C3-C4 180°; C4-C5-C6-C7 177°; C5-C6-C7-C8 81° | 0.06
3: C1-S2-C3-C4 -180°; C4-C5-C6-C7 -64°; C5-C6-C7-C8 -72° | 0.25
4: C1-S2-C3-C4 174°; C4-C5-C6-C7 -61°; C5-C6-C7-C8 105° | 0.57
5: C1-S2-C3-C4 -177°; C4-C5-C6-C7 49°; C5-C6-C7-C8 -94° | 1.71

CS[C@@H]1C[C@@H](Cl)CO1:

1: C1-S2-C3-C4 -180° | 0.00
2: C1-S2-C3-C4 175° | 0.53
3: C1-S2-C3-C4 65° | 1.96
4: C1-S2-C3-C4 58° | 2.46
5: C1-S2-C3-C4 -77° | 3.32

17
CS[C@@H]1C[C@@H](Cl)CO1 conformer 1, 0.00 kcal/mol
C -0.993 2.704 -0.200
S 0.223 1.615 -0.960
C 0.373 0.401 0.374
C 1.403 -0.665 -0.049
C 0.603 -1.966 -0.035
Cl 0.831 -2.843 1.510
C -0.823 -1.464 -0.152
O -0.841 -0.282 0.629
H -1.896 2.147 0.036
H -0.589 3.162 0.700
H -1.224 3.481 -0.923
H 0.635 0.922 1.292
H 2.256 -0.703 0.620
H 1.765 -0.471 -1.060
H 0.885 -2.657 -0.823
H -1.038 -1.234 -1.202
H -1.568 -2.146 0.243

17
CS[C@@H]1C[C@@H](Cl)CO1 conformer 2, 0.53 kcal/mol
C -0.064 0.011 2.772
S 0.433 1.027 1.371
C 0.752 -0.310 0.181
C 1.085 0.295 -1.177
C -0.302 0.504 -1.790
Cl -0.329 0.090 -3.529
C -1.223 -0.401 -0.958
O -0.377 -1.118 -0.063
H -0.337 0.687 3.578
H 0.761 -0.619 3.098
H -0.919 -0.604 2.506
H 1.526 -0.960 0.581
H 1.637 -0.437 -1.763
H 1.662 1.214 -1.118
H -0.617 1.540 -1.736
H -1.930 0.208 -0.393
H -1.758 -1.126 -1.563

17
CS[C@@H]1C[C@@H](Cl)CO1 conformer 3, 1.96 kcal/mol
C 1.465 -1.180 -1.607
S 0.259 -2.198 -0.743
C -0.422 -0.977 0.394
C -1.177 0.179 -0.258
C -0.961 1.312 0.729
Cl -2.103 1.173 2.102
C 0.458 1.034 1.185
O 0.596 -0.381 1.197
H 2.111 -0.688 -0.883
H 0.997 -0.449 -2.262
H 2.062 -1.858 -2.212
H -1.084 -1.557 1.041
H -2.222 -0.055 -0.433
H -0.712 0.452 -1.206
H -1.096 2.304 0.311
H 0.673 1.414 2.180
H 1.158 1.476 0.467

17
CS[C@@H]1C[C@@H](Cl)CO1 conformer 4, 2.46 kcal/mol
C -1.910 1.384 0.271
S -2.131 -0.271 0.940
C -0.570 -1.008 0.443
C 0.705 -0.312 0.966
C 1.366 0.198 -0.306
Cl 3.139 0.282 -0.203
C 0.891 -0.815 -1.330
O -0.467 -1.022 -0.983
H -1.732 1.333 -0.800
H -2.838 1.919 0.455
H -1.098 1.912 0.768
H -0.631 -2.033 0.816
H 1.358 -1.040 1.444
H 0.488 0.475 1.681
H 1.024 1.195 -0.568
H 1.475 -1.737 -1.238
H 0.930 -0.460 -2.356

CS[C@@H]1C[C@@H](O)CO1:

1: C1-S2-C3-C4 180°; C4-C5-O6-H16 66° | 0.00
2: C1-S2-C3-C4 179°; C4-C5-O6-H16 173° | 1.24
3: C1-S2-C3-C4 179°; C4-C5-O6-H16 -62° | 1.53
4: C1-S2-C3-C4 66°; C4-C5-O6-H16 69° | 2.92
5: C1-S2-C3-C4 63°; C4-C5-O6-H16 169° | 3.09

18
CS[C@@H]1C[C@@H](O)CO1 conformer 1, 0.00 kcal/mol
C 2.018 1.143 1.885
S 0.232 1.139 1.657
C 0.183 0.660 -0.087
C -1.286 0.576 -0.544
C -1.433 -0.881 -1.000
O -1.210 -1.030 -2.391
C -0.337 -1.553 -0.196
O 0.745 -0.627 -0.311
H 2.484 1.890 1.246
H 2.210 1.394 2.924
H 2.424 0.159 1.667
H 0.788 1.364 -0.654
H -1.962 0.793 0.283
H -1.507 1.259 -1.360
H -2.422 -1.285 -0.804
H -0.284 -0.824 -2.553
H -0.015 -2.503 -0.612
H -0.626 -1.673 0.852

18
CS[C@@H]1C[C@@H](O)CO1 conformer 2, 1.24 kcal/mol
C -0.187 -2.051 -2.238
S 0.342 -0.348 -1.993
C -0.605 0.017 -0.489
C -0.293 1.458 -0.049
C 0.395 1.293 1.305
O -0.577 1.561 2.305
C 0.809 -0.170 1.276
O -0.246 -0.825 0.589
H 0.358 -2.438 -3.095
H -1.254 -2.097 -2.443
H 0.050 -2.643 -1.358
H -1.658 -0.166 -0.691
H 0.358 1.956 -0.765
H -1.196 2.050 0.073
H 1.254 1.958 1.417
H -0.200 1.350 3.161
H 0.896 -0.620 2.263
H 1.752 -0.286 0.733

18
CS[C@@H]1C[C@@H](O)CO1 conformer 3, 1.53 kcal/mol
C 0.691 1.269 2.681
S 0.498 -0.358 1.935
C -0.517 0.118 0.508
C -0.798 -1.141 -0.332
C -0.091 -0.865 -1.666
O -0.975 -0.374 -2.662
C 0.851 0.265 -1.303
O 0.138 1.034 -0.343
H 1.158 1.949 1.974
H 1.331 1.152 3.551
H -0.273 1.663 2.997
H -1.412 0.616 0.874
H -1.865 -1.288 -0.483
H -0.395 -2.032 0.149
H 0.449 -1.740 -2.033
H -1.640 -1.043 -2.833
H 1.078 0.907 -2.149
H 1.772 -0.131 -0.865

18
CS[C@@H]1C[C@@H](O)CO1 conformer 4, 2.92 kcal/mol
C 1.590 -0.306 1.965
S 1.940 1.096 0.894
C 0.705 0.824 -0.395
C -0.757 0.964 0.049
C -1.465 -0.113 -0.766
O -1.781 0.322 -2.077
C -0.398 -1.189 -0.778
O 0.818 -0.469 -0.995
H 2.325 -0.272 2.766
H 1.712 -1.234 1.412
H 0.596 -0.251 2.404
H 0.965 1.566 -1.151
H -0.859 0.753 1.113
H -1.150 1.957 -0.148
H -2.399 -0.441 -0.317
H -0.956 0.414 -2.562
H -0.517 -1.899 -1.592
H -0.369 -1.723 0.177

CS[C@@H]1C[C@H](O)CO1:

1: C1-S2-C3-C4 170°; C4-C5-O6-H16 -58° | 0.00
2: C1-S2-C3-C4 -65°; C4-C5-O6-H16 -53° | 2.43
3: C1-S2-C3-C4 -179°; C4-C5-O6-H16 171° | 2.61
4: C1-S2-C3-C4 65°; C4-C5-O6-H16 171° | 4.74
5: C1-S2-C3-C4 64°; C4-C5-O6-H16 -57° | 5.00

18
CS[C@@H]1C[C@H](O)CO1 conformer 1, 0.00 kcal/mol
C -0.980 -2.468 -0.728
S -0.719 -1.415 0.708
C 0.784 -0.546 0.135
C 1.083 0.605 1.082
C 0.166 1.712 0.551
O -1.081 1.774 1.215
C 0.029 1.351 -0.937
O 0.622 0.059 -1.123
H -1.073 -1.862 -1.624
H -0.156 -3.170 -0.837
H -1.901 -3.020 -0.559
H 1.581 -1.280 0.037
H 0.885 0.390 2.130
H 2.129 0.888 0.963
H 0.608 2.696 0.684
H -1.508 0.916 1.109
H 0.558 2.041 -1.593
H -1.025 1.330 -1.213

18
CS[C@@H]1C[C@H](O)CO1 conformer 2, 2.43 kcal/mol
C -1.008 0.056 -2.480
S -1.261 0.931 -0.924
C 0.459 0.900 -0.271
C 0.977 -0.495 0.038
C 0.332 -0.789 1.393
O -0.926 -1.424 1.281
C 0.251 0.610 2.018
O 0.457 1.566 0.963
H -0.188 0.505 -3.036
H -1.923 0.167 -3.057
H -0.815 -1.003 -2.323
H 1.081 1.463 -0.964
H 0.728 -1.252 -0.701
H 2.062 -0.441 0.140
H 0.941 -1.455 1.998
H -1.467 -0.883 0.690
H 1.028 0.779 2.761
H -0.727 0.764 2.473

18
CS[C@@H]1C[C@H](O)CO1 conformer 3, 2.61 kcal/mol
C 1.895 -1.630 -1.772
S 1.227 0.031 -1.585
C -0.280 -0.393 -0.678
C -1.076 0.890 -0.394
C -1.136 0.953 1.131
O -1.029 2.298 1.554
C 0.044 0.072 1.525
O -0.005 -0.988 0.584
H 2.039 -2.086 -0.797
H 1.233 -2.245 -2.379
H 2.855 -1.539 -2.275
H -0.828 -1.135 -1.254
H -0.548 1.775 -0.749
H -2.060 0.869 -0.854
H -2.064 0.507 1.497
H -1.214 2.339 2.494
H -0.026 -0.363 2.519
H 0.971 0.646 1.432

18
CS[C@@H]1C[C@H](O)CO1 conformer 4, 4.74 kcal/mol
C 1.571 1.175 -1.635
S 0.369 2.310 -0.926
C -0.670 1.141 -0.026
C 0.009 0.402 1.125
C -0.676 -0.951 1.111
O 0.150 -1.923 1.719
C -0.871 -1.149 -0.387
O -1.213 0.136 -0.889
H 1.057 0.409 -2.212
H 2.202 0.719 -0.876
H 2.195 1.763 -2.302
H -1.495 1.758 0.333
H -0.087 0.938 2.065
H 1.069 0.241 0.924
H -1.646 -0.896 1.611
H -0.355 -2.730 1.832
H -1.676 -1.834 -0.647
H 0.067 -1.510 -0.820

CS[C@@H]1C[C@@H](OC(C)=O)CO1:

1: C1-S2-C3-C4 179°; C4-C5-O6-C7 -170°; C5-O6-C7-C8 -180° | 0.00
2: C1-S2-C3-C4 179°; C4-C5-O6-C7 -170°; C5-O6-C7-C8 179° | 0.01
3: C1-S2-C3-C4 179°; C4-C5-O6-C7 -77°; C5-O6-C7-C8 -179° | 0.26
4: C1-S2-C3-C4 63°; C4-C5-O6-C7 -82°; C5-O6-C7-C8 179° | 2.45
5: C1-S2-C3-C4 56°; C4-C5-O6-C7 -77°; C5-O6-C7-C8 -179° | 3.34

CS[C@@H]1C[C@@H](c2ccccc2)CO1:

1: C1-S2-C3-C4 175°; C4-C5-C6-C7 66° | 0.00
2: C1-S2-C3-C4 176°; C4-C5-C6-C7 65° | 0.01
3: C1-S2-C3-C4 177°; C4-C5-C6-C7 64° | 0.02
4: C1-S2-C3-C4 175°; C4-C5-C6-C7 160° | 1.47
5: C1-S2-C3-C4 65°; C4-C5-C6-C7 86° | 2.01